A relaxed molecule, calculated positions (Å). Atoms in the order of the SMILES, hydrogens last

## Nc1ccc([C@@H](C=O)/C=C\CF)cc1

atom x y z
N1 0.533 -0.394 -3.991
C2 0.472 -0.069 -2.635
C3 -0.620 0.637 -2.122
C4 -0.706 0.908 -0.766
C5 0.285 0.481 0.119
C6 0.171 0.801 1.597
C7 0.260 2.308 1.737
O8 -0.598 3.014 2.207
C9 -1.073 0.251 2.242
C10 -1.401 -1.042 2.292
C11 -0.578 -2.154 1.724
F12 0.756 -2.046 2.125
C13 1.371 -0.220 -0.396
C14 1.466 -0.496 -1.755
H15 0.025 0.235 -4.592
H16 1.463 -0.560 -4.336
H17 -1.401 0.972 -2.793
H18 -1.559 1.459 -0.388
H19 1.059 0.395 2.089
H20 1.191 2.744 1.334
H21 -1.732 0.982 2.693
H22 -2.328 -1.323 2.777
H23 -0.580 -2.136 0.633
H24 -0.935 -3.122 2.070
H25 2.144 -0.572 0.273
H26 2.313 -1.053 -2.135

Bonds of each atom but hydrogen, with their lengths:
N1: C2 1.396, H15 1.007, H16 1.006
C2: N1 1.396, C3 1.398, C14 1.395
C3: C2 1.398, C4 1.385, H17 1.083
C4: C3 1.385, C5 1.396, H18 1.084
C5: C4 1.396, C6 1.517, C13 1.391
C6: C5 1.517, C7 1.516, C9 1.505, H19 1.093
C7: C6 1.516, O8 1.206, H20 1.104
O8: C7 1.206
C9: C6 1.505, C10 1.335, H21 1.083
C10: C9 1.335, C11 1.495, H22 1.083
C11: C10 1.495, F12 1.397, H23 1.091, H24 1.088
F12: C11 1.397
C13: C5 1.391, C14 1.390, H25 1.081
C14: C2 1.395, C13 1.390, H26 1.083

Angles: N1–C2–C3 121°, N1–C2–C14 121°, C3–C2–C14 119°, C2–C3–C4 120°, C3–C4–C5 121°, C4–C5–C6 120°, C4–C5–C13 118°, C6–C5–C13 122°, C5–C6–C7 107°, C5–C6–C9 114°, C7–C6–C9 112°, C6–C7–O8 125°, C6–C9–C10 125°, C9–C10–C11 125°, C10–C11–F12 111°, C5–C13–C14 121°, C2–C14–C13 120°

C6 [C@@H]: H19, C7, C9 clockwise seen from C5
C9=C10 Z: C6 and C11 on the same side